# Geometry and vibrations, computed (gas phase, Å, at the energy minimum)

## c1ccc(C[C@@H]2OCOO2)cc1, C9H10O3

22
c1ccc(C[C@@H]2OCOO2)cc1 C9H10O3
C -1.070 -2.230 -0.975
C 1.995 0.399 2.111
C 0.048 0.931 0.171
O -1.861 -1.104 -0.679
H 0.345 0.147 3.462
C -1.430 -0.103 -1.585
O -0.302 -0.650 -2.243
H -1.669 -3.136 -0.931
C -0.319 0.636 1.483
H 1.699 1.173 -1.175
O -0.671 -2.054 -2.312
C 2.371 0.694 0.805
C 1.403 0.957 -0.158
H 2.747 0.194 2.859
H 3.417 0.717 0.534
H -2.232 0.079 -2.304
C -1.002 1.169 -0.877
C 0.646 0.373 2.448
H -0.201 -2.266 -0.316
H -1.368 0.607 1.746
H -0.648 1.870 -1.635
H -1.899 1.598 -0.430

Vibrational wavenumbers, cm⁻¹: 31, 46, 84, 124, 237, 262, 357, 372, 411, 470, 504, 629, 654, 704, 714, 750, 771, 816, 853, 858, 882, 923, 956, 987, 988, 1005, 1020, 1042, 1052, 1084, 1108, 1150, 1166, 1173, 1201, 1222, 1233, 1246, 1334, 1351, 1356, 1367, 1409, 1419, 1478, 1489, 1530, 1536, 1634, 1656, 3042, 3046, 3060, 3107, 3141, 3176, 3179, 3189, 3197, 3208
Zero-point energy: 466.5 kJ/mol
Entropy at 298.15 K (vibrations below 60 cm^-1 counted as 60): 415.5 J/(mol K)
Rotational constants (GHz): 1.864, 0.643, 0.633

## C1CC([C@@H]2COOO2)C1, C6H10O3

19
C1CC([C@@H]2COOO2)C1 C6H10O3
C 0.699 -0.578 0.901
H -0.514 1.148 1.116
H 0.046 1.845 -1.203
H -1.687 -1.324 -0.240
H 0.525 -0.899 1.931
C -1.896 0.679 -1.095
H -2.408 1.598 -0.814
O 2.152 -2.067 0.079
H 2.106 1.035 0.361
H 0.143 0.138 -1.691
O 0.757 -1.730 0.057
C 2.116 0.025 0.765
O 2.751 -0.791 -0.205
C -0.361 0.850 -1.040
C -1.793 -0.295 0.099
H 2.654 -0.010 1.712
H -2.326 0.299 -2.018
H -2.556 -0.244 0.873
C -0.409 0.320 0.412

Vibrational wavenumbers, cm⁻¹: 54, 89, 120, 196, 253, 375, 404, 542, 631, 690, 737, 743, 778, 792, 883, 902, 921, 942, 960, 996, 1005, 1021, 1035, 1109, 1148, 1160, 1210, 1235, 1258, 1262, 1267, 1280, 1288, 1327, 1354, 1384, 1402, 1485, 1492, 1510, 1520, 3043, 3055, 3065, 3068, 3071, 3075, 3122, 3130, 3132, 3142
Zero-point energy: 416.7 kJ/mol
Entropy at 298.15 K (vibrations below 60 cm^-1 counted as 60): 377.1 J/(mol K)
Rotational constants (GHz): 3.759, 1.092, 1.025

## C1CC1[C@@H]1COOO1, C5H8O3

16
C1CC1[C@@H]1COOO1 C5H8O3
H -1.105 0.055 -0.934
C 0.422 0.471 0.501
O 0.773 -0.004 -1.792
H 1.409 0.171 0.827
C -0.046 -1.812 -0.576
H -0.576 2.355 -0.090
H 0.408 -2.151 0.352
O 0.592 -1.175 -2.597
H -1.038 -2.244 -0.702
C -0.091 -0.269 -0.687
C -0.564 0.875 1.564
O 0.819 -2.217 -1.625
H -0.238 0.828 2.590
H -1.603 0.626 1.405
C 0.050 1.914 0.671
H 0.789 2.576 1.094

Vibrational wavenumbers, cm⁻¹: 63, 83, 179, 276, 358, 420, 448, 689, 724, 739, 785, 840, 850, 892, 927, 940, 1009, 1017, 1054, 1063, 1080, 1092, 1136, 1203, 1209, 1223, 1259, 1321, 1332, 1355, 1459, 1476, 1516, 1522, 3038, 3062, 3134, 3149, 3156, 3174, 3237, 3251
Zero-point energy: 339.4 kJ/mol
Entropy at 298.15 K (vibrations below 60 cm^-1 counted as 60): 358.8 J/(mol K)
Rotational constants (GHz): 5.404, 1.341, 1.156

## CC(=O)N[C@@H]1COOO1, C4H7NO4

16
CC(=O)N[C@@H]1COOO1 C4H7NO4
O -1.680 1.677 -0.392
C 2.181 -0.441 1.395
O -1.915 0.554 -2.293
O 0.259 -1.713 0.724
C 0.806 -0.624 0.812
H -1.833 -0.019 0.687
N 0.172 0.496 0.386
H 2.820 -1.241 1.033
C -1.191 0.397 -0.086
C -1.296 -0.379 -1.419
H 0.574 1.412 0.472
O -1.378 1.784 -1.816
H -1.946 -1.246 -1.361
H -0.303 -0.652 -1.768
H 2.111 -0.530 2.478
H 2.619 0.523 1.147

Vibrational wavenumbers, cm⁻¹: 50, 59, 76, 117, 171, 318, 323, 362, 448, 527, 620, 638, 671, 720, 773, 883, 913, 981, 1006, 1022, 1062, 1068, 1095, 1169, 1242, 1254, 1309, 1344, 1391, 1408, 1477, 1491, 1499, 1536, 1733, 3059, 3091, 3108, 3139, 3160, 3174, 3657
Zero-point energy: 317.9 kJ/mol
Entropy at 298.15 K (vibrations below 60 cm^-1 counted as 60): 400.7 J/(mol K)
Rotational constants (GHz): 3.970, 0.994, 0.891

## COC(=O)[C@@H]1COOO1, C4H6O5

15
COC(=O)[C@@H]1COOO1 C4H6O5
O 0.078 0.331 1.426
H -0.478 2.320 1.633
C -0.272 -0.792 -1.937
O -0.374 -1.931 0.099
H -0.631 0.226 -2.072
H 1.414 -1.354 -0.625
H 0.365 -1.091 -2.764
O 0.899 1.370 -0.390
C 0.404 -0.952 -0.551
C 0.480 0.386 0.164
H 1.178 1.943 2.139
O -1.342 -1.722 -1.884
H -0.202 1.377 3.125
C 0.153 1.584 2.123
O -1.671 -1.694 -0.489

Vibrational wavenumbers, cm⁻¹: 31, 68, 143, 165, 186, 302, 320, 396, 504, 584, 696, 714, 749, 812, 866, 887, 961, 1028, 1063, 1068, 1104, 1186, 1221, 1228, 1261, 1321, 1348, 1384, 1482, 1498, 1506, 1521, 1790, 3070, 3086, 3102, 3155, 3160, 3190
Zero-point energy: 288.0 kJ/mol
Entropy at 298.15 K (vibrations below 60 cm^-1 counted as 60): 386.8 J/(mol K)
Rotational constants (GHz): 3.501, 1.157, 0.984

## COC[C@@H]1COOO1, C4H8O4

16
COC[C@@H]1COOO1 C4H8O4
H -1.231 1.273 2.164
O 1.493 -1.738 -0.630
O -0.306 -2.318 -1.795
C -0.627 1.921 1.523
H -0.097 -0.619 1.171
H 0.267 2.226 2.073
H -1.382 -0.771 -0.920
C 0.777 -0.517 -0.781
O 0.424 -2.711 -0.627
H -1.204 2.801 1.256
H -0.613 -0.450 -2.504
O -0.282 1.264 0.323
C -0.501 -0.935 -1.539
H 1.412 0.138 -1.373
H 1.400 0.336 1.092
C 0.470 0.099 0.566

Vibrational wavenumbers, cm⁻¹: 70, 100, 110, 171, 232, 337, 360, 465, 498, 682, 713, 758, 878, 893, 960, 999, 1020, 1051, 1114, 1156, 1180, 1192, 1229, 1237, 1267, 1308, 1341, 1376, 1432, 1484, 1501, 1511, 1515, 1532, 2995, 3004, 3042, 3063, 3073, 3108, 3147, 3154
Zero-point energy: 336.5 kJ/mol
Entropy at 298.15 K (vibrations below 60 cm^-1 counted as 60): 374.5 J/(mol K)
Rotational constants (GHz): 5.184, 1.153, 1.056